Calculated geometry and vibrations of CS[C@H]1CC(=O)N(S)C1, C5H9NOS2 (isolated molecules, Å, at the energy minimum)

18
CS[C@H]1CC(=O)N(S)C1 C5H9NOS2
H -2.93 1.25 0.55
H -2.49 2.84 1.17
N 0.99 -1.49 0.10
C 0.68 0.11 -1.57
C -2.12 1.84 0.95
C 0.20 -0.43 0.71
H 0.83 0.25 1.29
H 1.42 0.91 -1.52
H -0.56 -0.85 1.37
C -0.40 0.28 -0.51
H -1.76 1.40 1.88
H -1.30 -0.24 -0.82
H 0.30 0.07 -2.59
S -0.80 2.02 -0.26
C 1.38 -1.18 -1.20
O 2.14 -1.82 -1.87
S 1.63 -2.77 0.97
H 2.79 -2.20 1.35

Vibrational wavenumbers, cm⁻¹: 57, 77, 114, 160, 163, 184, 225, 265, 284, 334, 433, 497, 588, 617, 725, 742, 831, 912, 962, 968, 977, 988, 1020, 1065, 1115, 1181, 1192, 1224, 1241, 1270, 1313, 1340, 1361, 1388, 1470, 1478, 1491, 1531, 1804, 2628, 3023, 3044, 3048, 3059, 3114, 3132, 3146, 3149
Zero-point energy: 3.777 eV
Entropy at 298.15 K (vibrations below 60 cm^-1 counted as 60): 422.8 J/(mol K)
Rotational constants (GHz): 2.385, 0.655, 0.531